Calculated geometry (isolated molecules, Å, at the energy minimum)

18
C6H9FO2
C -0.7147 -0.6319 1.1730
C 0.2344 1.2816 -1.8588
C 1.3895 1.3361 -0.8556
C 0.1309 -1.5304 2.0627
H 0.3467 -2.4760 1.5651
H -0.3868 -1.7517 2.9938
F 0.6433 0.4714 -2.9092
H -0.9336 0.3112 1.6783
C -0.8507 0.5947 -1.0727
H -1.3920 1.3338 -0.4794
O 1.1765 0.4050 0.0999
H -0.0026 2.2621 -2.2588
C -0.0537 -0.3209 -0.1471
H 1.0781 -1.0523 2.3029
H 0.2206 -1.2436 -0.6627
O 2.3391 2.0589 -0.8755
H -1.5516 0.0609 -1.7091
H -1.6732 -1.1088 0.9531
SMILES: CC[C@H]1C[C@H](F)C(=O)O1

18
C5H8FNO3
H -1.0408 0.2509 1.2261
H 1.2647 3.0821 0.3249
F -0.6922 2.7094 0.5848
H 0.5095 1.9950 -0.8598
H -0.5387 -2.7298 -1.9770
C -1.3444 -2.0079 -1.8787
O 1.2338 -1.0652 2.5545
O 0.7947 -0.6120 -1.2428
O -1.2435 -1.3247 -0.6205
H 1.0482 1.3869 2.0865
H -2.3075 -2.5030 -1.8616
C 0.5669 2.2572 0.1950
C -0.0951 -0.6767 -0.4339
C -0.0310 -0.0536 0.9479
H -1.2903 -1.2943 -2.6959
H 1.9471 0.7297 0.7245
C 0.9653 1.0760 1.0462
N 0.2533 -1.2200 1.8796
SMILES: COC(=O)[C@H](CCF)N=O

20
C9H8O3
C 0.7858 1.5441 -2.5130
H -0.7397 2.2577 -3.8152
O 1.8590 1.0194 -2.5803
C 0.2345 2.5726 -3.4495
H 2.1826 -0.4231 -0.7048
O -0.8794 0.2074 0.2663
H -0.1902 -3.5471 4.6747
C -0.5595 -2.8372 3.9773
C 0.1719 0.3807 -0.5628
H 0.9248 2.7088 -4.2735
C -1.4961 -1.0559 2.2323
H -2.3873 -1.4560 1.7446
H 1.3586 -1.8018 1.5414
C -0.4759 -0.7086 1.2041
H -1.8072 -0.1531 2.7617
C -0.9868 -2.0315 3.1915
C 0.7958 -1.0929 0.9613
O -0.1281 1.2818 -1.5325
C 1.2351 -0.3769 -0.2080
H 0.1019 3.5116 -2.9156
SMILES: C#CCc1ccc(OC(C)=O)o1

26
C9H12O5
H -3.9562 -0.4023 3.0405
O 2.4911 -1.4230 -4.2719
C -0.6627 1.6067 0.4519
H 1.1823 -1.9483 -0.5095
C -2.4905 0.5244 1.7937
O 0.4459 -0.2023 1.5747
H -3.6021 1.2973 3.4607
C -3.1805 0.3523 3.1190
C -1.5514 1.7088 1.6720
H -0.0779 2.5152 0.2972
H -2.1683 2.6095 1.6213
H -1.2471 1.4631 -0.4569
H 1.8508 -1.5726 -4.9786
O 0.6344 -1.7811 -3.0710
C 0.2983 0.4568 0.5697
O 1.2527 0.9775 -1.5418
H 3.3389 -2.2319 -1.8500
C 1.8102 -1.5333 -3.1153
H -2.4411 0.0397 3.8576
H 2.5544 -1.1681 0.2312
H 3.3642 -0.5000 -2.1203
C 1.9121 -1.1502 -0.6503
O -2.6713 -0.2342 0.8679
C 2.7078 -1.3453 -1.9228
C 1.1685 0.1572 -0.6561
H -0.9625 1.7839 2.5869
SMILES: CC(=O)CCC(=O)C(=O)CCC(=O)O

27
C11H13NO2
H 0.4891 4.5346 2.1225
H 2.8179 -1.7661 -2.0273
H -0.9654 0.1295 0.5166
C 2.2411 -0.4452 -0.4539
H 3.2590 -0.1574 -0.2230
O -1.9065 -2.4465 -2.2890
C 0.6878 -1.7457 -1.7654
H -0.3213 1.1473 2.3378
H -3.7146 -3.2724 -1.6922
O -2.7180 -1.1025 -0.6889
H -3.8390 -1.9497 -2.8615
C -3.2581 -2.8204 -2.5688
H -3.1989 -3.5343 -3.3821
N 1.4821 0.9829 1.3323
H 0.4856 -2.4569 -2.5503
C 1.1895 0.1083 0.2923
C -0.1159 -0.2725 -0.0139
H 2.3465 1.4832 1.2000
C 0.9582 4.0090 2.9441
H 1.3775 4.6042 3.7419
C 0.4313 1.8076 1.9018
C -0.3570 -1.1968 -1.0309
C 1.0038 2.6789 2.9729
C -1.7761 -1.5544 -1.2940
H -0.0713 2.4225 1.1455
H 1.4823 2.1674 3.8002
C 1.9905 -1.3547 -1.4667
SMILES: C=CCNc1cccc(C(=O)OC)c1

17
C6H7F3S
H -1.8276 1.3309 2.3372
C -1.2476 -0.2952 -2.9696
F 2.4420 0.2735 1.9953
S 0.2614 -1.2041 -0.9063
C 2.0013 -0.5877 1.0460
H -2.0244 0.2701 -3.4600
F -0.6074 -1.1388 -3.7889
H -0.6423 -0.7812 1.9885
C -1.0254 1.2542 1.6184
H -1.5118 0.4734 -1.0599
F 1.7708 -1.7772 1.6568
C -0.3743 0.1073 1.4316
H -0.7622 2.1467 1.0656
H 2.7942 -0.7300 0.3133
C 0.7231 -0.0481 0.4337
H 0.9726 0.9108 -0.0214
C -0.9423 -0.2046 -1.6806
SMILES: C=C[C@H](S/C=C\F)C(F)F